Reaction enthalpies from bond strengths (calculated, isolated molecules, 298.15 K, bond dissociation enthalpies in kcal/mol, from a machine-learned potential, ±0.5 kcal/mol):

N=C(N)CC(F)(F)F + CCl → CC(F)(F)F + N=C(N)CCl; broken C-C in N=C(N)CC(F)(F)F 92.4, C-Cl in CCl 83.6; formed C-C in CC(F)(F)F 102.9, C-Cl in N=C(N)CCl 76.5; ΔH 176.0 - 179.4 = -3.4 kcal/mol

N=C(N)CC1CO1 + S → SCC1CO1 + N=CN; broken C-C in N=C(N)CC1CO1 88.8, S-H in S 90.9; formed C-S in SCC1CO1 72.7, C-H in N=CN 97.9; ΔH 179.7 - 170.6 = 9.1 kcal/mol